# Conformers, computed (isolated molecules, atoms numbered as in the SMILES, hydrogens last, machine-learned potential, ±0.1 kcal/mol)

## COCCC(=O)O[C@@H](C)CC(=O)OC

conformer: shape, energy above the lowest (kcal/mol)
1: C1-O2-C3-C4 -178°; O2-C3-C4-C5 179°; C3-C4-C5-O6 0°; C4-C5-O7-C8 176°; C5-O7-C8-C9 85°, 0.00
2: C1-O2-C3-C4 -171°; O2-C3-C4-C5 71°; C3-C4-C5-O6 36°; C4-C5-O7-C8 -178°; C5-O7-C8-C9 82°, 0.20
3: C1-O2-C3-C4 179°; O2-C3-C4-C5 180°; C3-C4-C5-O6 -3°; C4-C5-O7-C8 -179°; C5-O7-C8-C9 160°, 0.22
4: C1-O2-C3-C4 173°; O2-C3-C4-C5 -70°; C3-C4-C5-O6 -31°; C4-C5-O7-C8 172°; C5-O7-C8-C9 165°, 0.57
5: C1-O2-C3-C4 176°; O2-C3-C4-C5 -67°; C3-C4-C5-O6 -44°; C4-C5-O7-C8 -180°; C5-O7-C8-C9 157°, 0.66

## COCCC(=O)O[C@@H](C)CC1CCC1

1: C1-O2-C3-C4 -174°; O2-C3-C4-C5 65°; C3-C4-C5-O6 48°; C4-C5-O7-C8 178°; C5-O7-C8-C9 87°, 0.00
2: C1-O2-C3-C4 -175°; O2-C3-C4-C5 59°; C3-C4-C5-O6 -132°; C4-C5-O7-C8 -177°; C5-O7-C8-C9 82°, 0.75
3: C1-O2-C3-C4 174°; O2-C3-C4-C5 -66°; C3-C4-C5-O6 -43°; C4-C5-O7-C8 -179°; C5-O7-C8-C9 81°, 0.89
4: C1-O2-C3-C4 179°; O2-C3-C4-C5 -180°; C3-C4-C5-O6 -3°; C4-C5-O7-C8 179°; C5-O7-C8-C9 156°, 0.98
5: C1-O2-C3-C4 173°; O2-C3-C4-C5 -69°; C3-C4-C5-O6 -38°; C4-C5-O7-C8 178°; C5-O7-C8-C9 81°, 1.37

## COCCC(=O)O[C@@H](C)CCC#N

1: C1-O2-C3-C4 -176°; O2-C3-C4-C5 60°; C3-C4-C5-O6 66°; C4-C5-O7-C8 172°; C5-O7-C8-C9 105°, 0.00
2: C1-O2-C3-C4 -179°; O2-C3-C4-C5 -57°; C3-C4-C5-O6 141°; C4-C5-O7-C8 176°; C5-O7-C8-C9 96°, 0.12
3: C1-O2-C3-C4 -68°; O2-C3-C4-C5 -46°; C3-C4-C5-O6 123°; C4-C5-O7-C8 175°; C5-O7-C8-C9 161°, 1.14
4: C1-O2-C3-C4 -178°; O2-C3-C4-C5 -176°; C3-C4-C5-O6 20°; C4-C5-O7-C8 180°; C5-O7-C8-C9 162°, 1.64
5: C1-O2-C3-C4 179°; O2-C3-C4-C5 -179°; C3-C4-C5-O6 0°; C4-C5-O7-C8 -177°; C5-O7-C8-C9 138°, 1.64

## COCCC(=O)O[C@@H](C)C[Si](C)(C)C

1: C1-O2-C3-C4 -174°; O2-C3-C4-C5 63°; C3-C4-C5-O6 58°; C4-C5-O7-C8 178°; C5-O7-C8-C9 85°, 0.00
2: C1-O2-C3-C4 -180°; O2-C3-C4-C5 -178°; C3-C4-C5-O6 3°; C4-C5-O7-C8 -179°; C5-O7-C8-C9 84°, 1.44
3: C1-O2-C3-C4 179°; O2-C3-C4-C5 179°; C3-C4-C5-O6 0°; C4-C5-O7-C8 -180°; C5-O7-C8-C9 127°, 1.83
4: C1-O2-C3-C4 -172°; O2-C3-C4-C5 68°; C3-C4-C5-O6 41°; C4-C5-O7-C8 -179°; C5-O7-C8-C9 82°, 2.12
5: C1-O2-C3-C4 180°; O2-C3-C4-C5 179°; C3-C4-C5-O6 0°; C4-C5-O7-C8 179°; C5-O7-C8-C9 82°, 2.60

## COCCC(=O)O[C@@H](C)Cc1ccncc1

1: C1-O2-C3-C4 -175°; O2-C3-C4-C5 64°; C3-C4-C5-O6 49°; C4-C5-O7-C8 178°; C5-O7-C8-C9 158°, 0.00
2: C1-O2-C3-C4 -172°; O2-C3-C4-C5 66°; C3-C4-C5-O6 44°; C4-C5-O7-C8 177°; C5-O7-C8-C9 121°, 0.37
3: C1-O2-C3-C4 173°; O2-C3-C4-C5 -68°; C3-C4-C5-O6 -42°; C4-C5-O7-C8 178°; C5-O7-C8-C9 156°, 1.10
4: C1-O2-C3-C4 -74°; O2-C3-C4-C5 80°; C3-C4-C5-O6 48°; C4-C5-O7-C8 177°; C5-O7-C8-C9 88°, 1.39
5: C1-O2-C3-C4 173°; O2-C3-C4-C5 -67°; C3-C4-C5-O6 -41°; C4-C5-O7-C8 -180°; C5-O7-C8-C9 158°, 1.82